# Reaction enthalpies from bond strengths, computed (gas phase, 298.15 K, bond dissociation enthalpies in kJ/mol, ±2 kJ/mol)

C#CC(C)CCCN + Cl (hydrogen chloride) → C#CC(C)CCCCl + N (ammonia)
Broken: C-N in C#CC(C)CCCN 357.4, Cl-H in Cl (hydrogen chloride) 431.1
Formed: C-Cl in C#CC(C)CCCCl 357.0, N-H in N (ammonia) 448.6
ΔH = 788.5 - 805.6 = -17.1 kJ/mol